Isomers of C8H10N6 (calculated, isolated molecules, 298.15 K, ±0.03 eV)

isomer: relative enthalpy (eV)
- CN(c1cncnn1)C1CN(C#N)C1: 1.949
- CN(c1ccnnc1)c1ncnn1C: 0.580
- CCc1cnnc(Nc2ccn[nH]2)n1: 0.085
- NCn1ncnc1Cc1cccnn1: 0.027
- CNc1ncc2ncncc2c1NN: 0.000